Reaction thermochemistry (computed, isolated molecules, 298.15 K, machine-learned potential, ±0.03 eV)

{"reaction": "C=CC1CN(C(C)=O)CCO1 + water (O) ⇌ CC(=O)N1CCOC(C(C)O)C1", "heat_of_reaction_ev": -0.619, "delta_g_ev": -0.120}
{"reaction": "C=CC1CN(C(C)=O)CCO1 + water (O) ⇌ CC(=O)N1CCOC(CCO)C1", "heat_of_reaction_ev": -0.380, "delta_g_ev": 0.097}
{"reaction": "CSCC=Cc1cccc(F)c1 + chlorine (ClCl) ⇌ Fc1cccc(C=CCSCCl)c1 + hydrogen chloride (Cl)", "heat_of_reaction_ev": -1.239, "delta_g_ev": -1.187}
{"reaction": "CSCC=Cc1cccc(F)c1 + chlorine (ClCl) ⇌ CSCC=Cc1cc(F)ccc1Cl + hydrogen chloride (Cl)", "heat_of_reaction_ev": -1.230, "delta_g_ev": -1.197}
{"reaction": "NCC(=O)C=C(O)Cc1ccccc1 + hydroxylamine (NO) ⇌ NCC(C=C(O)Cc1ccccc1)=NO + water (O)", "heat_of_reaction_ev": -0.267, "delta_g_ev": -0.144}
{"reaction": "NCC(=O)C=C(O)Cc1ccccc1 + methane (C) ⇌ ethylamine (CCN) + O=CC=C(O)Cc1ccccc1", "heat_of_reaction_ev": 0.447, "delta_g_ev": 0.373}
{"reaction": "NCc1nc(C(N)=O)c[nH]1 + chlorine (ClCl) ⇌ NCc1nc(C(N)=O)c(Cl)[nH]1 + hydrogen chloride (Cl)", "heat_of_reaction_ev": -1.057, "delta_g_ev": -1.040}
{"reaction": "NCc1nc(C(N)=O)c[nH]1 + water (O) ⇌ ammonia (N) + NCc1nc(C(=O)O)c[nH]1", "heat_of_reaction_ev": 0.140, "delta_g_ev": 0.168}
{"reaction": "[N-]=[N+]=NC(=O)Cc1ccc(Cl)cc1 + chlorine (ClCl) ⇌ [N-]=[N+]=NC(=O)C(Cl)c1ccc(Cl)cc1 + hydrogen chloride (Cl)", "heat_of_reaction_ev": -1.077, "delta_g_ev": -1.048}
{"reaction": "[N-]=[N+]=NC(=O)Cc1ccc(Cl)cc1 + acetylene (C#C) ⇌ O=C(Cc1ccc(Cl)cc1)n1ccnn1", "heat_of_reaction_ev": -2.637, "delta_g_ev": -2.073}